## Computed electron affinities of radicals (isolated molecules, 298.15 K, from a machine-learned potential, ±2 kJ/mol)

radical: anion; electron affinity (kJ/mol)
COC(=O)[CH]C(C(=O)O)C(F)F: COC(=O)[CH-]C(C(=O)O)C(F)F; 272
COC(=O)C[C](C(=O)O)C(F)F: COC(=O)C[C-](C(=O)O)C(F)F; 260
COC(=O)CC(C([O])=O)C(F)F: COC(=O)CC(C(=O)[O-])C(F)F; 394